Computed forces (±0.2 kcal/mol/Å), one bond to hydrogen stretched or pressed. Atoms in the order of the SMILES, hydrogens last

| molecule | bond | relaxed length (Å) | length (Å) | force on H, away from its neighbour (kcal/mol/Å) | energy above the relaxed shape (kcal/mol) |
| --- | --- | --- | --- | --- | --- |
| N#CCC(=O)/C=C/[C@@H](O)CCl | C10–H19 | 1.087 | 0.999 | 87.1 | 3.5 |
| C[C@@H]1CC[C@H]([SiH3])C1=O | C4–H15 | 1.090 | 1.417 | -101.1 | 22.5 |
| O/C=C/C=C\c1cccs1 | C4–H14 | 1.084 | 1.302 | -94.4 | 12.6 |